Computed electron affinities of radicals (isolated molecules, 298.15 K, machine-learned potential, ±0.6 kcal/mol):

radical,anion,electron affinity (kcal/mol)
[CH2]S(=O)(=O)c1cc(CO)nc([N+](=O)[O-])c1,[CH2-]S(=O)(=O)c1cc(CO)nc([N+](=O)[O-])c1,75.0
CS(=O)(=O)c1cc(C[O])nc([N+](=O)[O-])c1,CS(=O)(=O)c1cc(C[O-])nc([N+](=O)[O-])c1,69.9